**Calculated bond strengths (gas phase, 298.15 K, some bonds left out, ±2 kJ/mol)**

CC(=O)C1C=C(c2ccc(C)cc2)C1:

bond: radicals formed; bond dissociation enthalpy (kJ/mol)
- C-C: C[C]=O + Cc1ccc(C2=C[CH]C2)cc1; 292.2
- C-H: CC(=O)[C]1C=C(c2ccc(C)cc2)C1 + [H]; 333.2
- C-C: [CH3] + Cc1ccc(C2=CC([C]=O)C2)cc1; 352.7
- C-H: [CH2]c1ccc(C2=CC(C(C)=O)C2)cc1 + [H]; 368.7
- C-H: CC(=O)C1[CH]C(c2ccc(C)cc2)=C1 + [H]; 384.9
- C-H: [CH2]C(=O)C1C=C(c2ccc(C)cc2)C1 + [H]; 403.6
- C-C: CC(=O)C1C=C(c2cc[c]cc2)C1 + [CH3]; 433.7
- C-H: CC(=O)C1[C]=C(c2ccc(C)cc2)C1 + [H]; 467.9
- C-H: CC(=O)C1C=C(c2c[c]c(C)cc2)C1 + [H]; 470.7
- C-H: CC(=O)C1C=C(c2[c]cc(C)cc2)C1 + [H]; 471.9
- C-C: CC(=O)C1C=[C]C1 + Cc1cc[c]cc1; 507.1

C=CCC(CO)OC(F)(F)F:

- C-C: [CH2]C=C + OC[CH]OC(F)(F)F; 321.7
- C-C: C=CC[CH]OC(F)(F)F + [CH2]O; 365.9
- C-H: C=C[CH]C(CO)OC(F)(F)F + [H]; 373.3
- C-O: [CH2]C(CC=C)OC(F)(F)F + [OH]; 400.3
- C-H: C=CCC([CH]O)OC(F)(F)F + [H]; 400.4
- C-O: C=CC[CH]CO + [O]C(F)(F)F; 420.3
- C-H: C=CC[C](CO)OC(F)(F)F + [H]; 422.4
- C-C: [CH]=C + [CH2]C(CO)OC(F)(F)F; 425.1
- C-O: C=CCC([O])CO + F[C](F)F; 439.9
- O-H: C=CCC(C[O])OC(F)(F)F + [H]; 448.9
- C-H: C=[C]CC(CO)OC(F)(F)F + [H]; 454.1
- C-H: [CH]=CCC(CO)OC(F)(F)F + [H]; 467.9
- C-F: C=CCC(CO)O[C](F)F + [F]; 533.6

CC(C)CC(C)[N+](=O)[O-]:

- C-N: C[CH]CC(C)C + O=[N+][O-]; 264.8
- C-C: [CH2]C(C)C + C[CH][N+](=O)[O-]; 365.7
- C-C: CC(C)C[CH][N+](=O)[O-] + [CH3]; 368.3
- C-C: [CH3] + C[CH]CC(C)[N+](=O)[O-]; 370.8
- C-C: C[CH]C + [CH2]C(C)[N+](=O)[O-]; 375.6
- C-H: C[C](CC(C)C)[N+](=O)[O-] + [H]; 390.0
- C-H: C[C](C)CC(C)[N+](=O)[O-] + [H]; 403.6
- C-H: CC(C)[CH]C(C)[N+](=O)[O-] + [H]; 419.5
- C-H: [CH2]C(C)CC(C)[N+](=O)[O-] + [H]; 426.9
- C-H: [CH2]C(CC(C)C)[N+](=O)[O-] + [H]; 431.1

COC(=S)CC(C)(C)C:

- C-O: [CH3] + CC(C)(C)CC([O])=S; 261.4
- C-C: [CH2]C(=S)OC + C[C](C)C; 318.4
- C-C: COC(=S)C[C](C)C + [CH3]; 360.2
- C-C: CO[C]=S + [CH2]C(C)(C)C; 376.6
- C-H: COC(=S)[CH]C(C)(C)C + [H]; 380.5
- C-O: C[O] + CC(C)(C)C[C]=S; 395.4
- C-H: [CH2]OC(=S)CC(C)(C)C + [H]; 414.9
- C-H: [CH2]C(C)(C)CC(=S)OC + [H]; 429.5

CC(=O)OC(Cl)CCC(N)=O:

- C-Cl: CC(=O)O[CH]CCC(N)=O + [Cl]; 352.9
- C-O: CC([O])=O + NC(=O)CC[CH]Cl; 367.4
- C-C: [CH2]C(Cl)OC(C)=O + [CH2]C(N)=O; 369.3
- C-C: [CH2]CC(Cl)OC(C)=O + N[C]=O; 370.2
- C-C: CC(=O)O[CH]Cl + [CH2]CC(N)=O; 386.6
- C-C: [CH3] + NC(=O)CCC(Cl)O[C]=O; 395.7
- C-H: CC(=O)OC(Cl)C[CH]C(N)=O + [H]; 399.4
- C-O: C[C]=O + NC(=O)CCC([O])Cl; 402.8
- C-H: [CH2]C(=O)OC(Cl)CCC(N)=O + [H]; 412.4
- C-H: CC(=O)O[C](Cl)CCC(N)=O + [H]; 413.5
- C-N: CC(=O)OC(Cl)CC[C]=O + [NH2]; 417.7
- C-H: CC(=O)OC(Cl)[CH]CC(N)=O + [H]; 422.5
- N-H: CC(=O)OC(Cl)CCC([NH])=O + [H]; 471.1

ClC1CNCOC1:

- C-Cl: [Cl] + [CH]1CNCOC1; 365.3
- C-H: ClC1[CH]OCNC1 + [H]; 392.5
- C-H: ClC1CN[CH]OC1 + [H]; 401.0
- C-H: Cl[C]1CNCOC1 + [H]; 412.4
- N-H: ClC1C[N]COC1 + [H]; 417.1

Nc1ccc(C(C[SiH3])N=O)cc1:

- C-N: Nc1ccc([CH]C[SiH3])cc1 + [N]=O; 112.2
- C-C: Nc1ccc([CH]N=O)cc1 + [CH2][SiH3]; 221.3
- C-H: Nc1ccc([C](C[SiH3])N=O)cc1 + [H]; 270.7
- C-C: Nc1cc[c]cc1 + O=N[CH]C[SiH3]; 304.7
- N-H: [NH]c1ccc(C(C[SiH3])N=O)cc1 + [H]; 382.3
- Si-H: Nc1ccc(C(C[SiH2])N=O)cc1 + [H]; 387.7
- C-N: [NH2] + O=NC(C[SiH3])c1cc[c]cc1; 438.3
- C-H: Nc1c[c]c(C(C[SiH3])N=O)cc1 + [H]; 472.3
- C-H: Nc1[c]cc(C(C[SiH3])N=O)cc1 + [H]; 474.5

N#CC1CCCC(c2ccccc2)O1:

- C-H: N#CC1CCC[C](c2ccccc2)O1 + [H]; 361.9
- C-H: N#C[C]1CCCC(c2ccccc2)O1 + [H]; 370.1
- C-H: N#CC1C[CH]CC(c2ccccc2)O1 + [H]; 416.7
- C-H: N#CC1CC[CH]C(c2ccccc2)O1 + [H]; 422.5
- C-H: N#CC1[CH]CCC(c2ccccc2)O1 + [H]; 423.6
- C-C: N#CC1CCC[CH]O1 + [c]1ccccc1; 426.5
- C-H: N#CC1CCCC(c2c[c]ccc2)O1 + [H]; 471.0
- C-H: N#CC1CCCC(c2[c]cccc2)O1 + [H]; 471.1
- C-H: N#CC1CCCC(c2cc[c]cc2)O1 + [H]; 472.4
- C-C: [C]#N + [CH]1CCCC(c2ccccc2)O1; 481.6